Conformers, computed (gas phase, atoms numbered as in the SMILES, hydrogens last, ±0.4 kJ/mol)

**C=CO[C@@H](/C=C/[S@@](C)=O)C(C)(C)C**

{"conformer": "1", "shape": "C1-C2-O3-C4 -7°; C2-O3-C4-C5 81°; O3-C4-C5-C6 10°; C5-C6-S7-C8 -119°; O3-C4-C10-C11 -58°", "relative_energy_kj_per_mol": 0.0}
{"conformer": "2", "shape": "C1-C2-O3-C4 0°; C2-O3-C4-C5 78°; O3-C4-C5-C6 -128°; C5-C6-S7-C8 -113°; O3-C4-C10-C11 -60°", "relative_energy_kj_per_mol": 4.6}
{"conformer": "3", "shape": "C1-C2-O3-C4 -6°; C2-O3-C4-C5 80°; O3-C4-C5-C6 13°; C5-C6-S7-C8 122°; O3-C4-C10-C11 -58°", "relative_energy_kj_per_mol": 8.1}

**CC(C)(C)[C@@H]1CCC[C@@](CN)(CCO)CNC1**

{"conformer": "1", "shape": "C1-C2-C5-C6 51°; C8-C9-C10-N11 174°; C9-C10-N11-H36 -75°; C8-C9-C12-C13 41°; C9-C12-C13-O14 72°; hydrogen bond O14-H···N16 1.82 Å", "relative_energy_kj_per_mol": 0.0}
{"conformer": "2", "shape": "C1-C2-C5-C6 53°; C8-C9-C10-N11 178°; C9-C10-N11-H36 -82°; C8-C9-C12-C13 -66°; C9-C12-C13-O14 -78°; hydrogen bond N11-H···O14 2.19 Å", "relative_energy_kj_per_mol": 0.7}
{"conformer": "3", "shape": "C1-C2-C5-C6 52°; C8-C9-C10-N11 175°; C9-C10-N11-H36 -174°; C8-C9-C12-C13 -78°; C9-C12-C13-O14 66°", "relative_energy_kj_per_mol": 10.4}
{"conformer": "4", "shape": "C1-C2-C5-C6 54°; C8-C9-C10-N11 179°; C9-C10-N11-H36 -77°; C8-C9-C12-C13 53°; C9-C12-C13-O14 -79°", "relative_energy_kj_per_mol": 13.0}
{"conformer": "5", "shape": "C1-C2-C5-C6 -173°; C8-C9-C10-N11 59°; C9-C10-N11-H36 83°; C8-C9-C12-C13 -172°; C9-C12-C13-O14 80°; hydrogen bond N11-H···O14 2.24 Å", "relative_energy_kj_per_mol": 13.7}

**CC(C)(C)[C@@H]1CCC[C@](CN)(CCO)CNC1**

{"conformer": "1", "shape": "C1-C2-C5-C6 53°; C8-C9-C10-N11 168°; C9-C10-N11-H36 177°; C8-C9-C12-C13 -179°; C9-C12-C13-O14 -72°; hydrogen bond O14-H···N11 1.85 Å", "relative_energy_kj_per_mol": 0.0}
{"conformer": "2", "shape": "C1-C2-C5-C6 174°; C8-C9-C10-N11 -70°; C9-C10-N11-H36 176°; C8-C9-C12-C13 168°; C9-C12-C13-O14 -83°; hydrogen bond O14-H···N11 1.89 Å", "relative_energy_kj_per_mol": 0.0}
{"conformer": "3", "shape": "C1-C2-C5-C6 53°; C8-C9-C10-N11 176°; C9-C10-N11-H36 169°; C8-C9-C12-C13 -74°; C9-C12-C13-O14 -76°; hydrogen bond N16-H···O14 2.19 Å", "relative_energy_kj_per_mol": 10.2}
{"conformer": "4", "shape": "C1-C2-C5-C6 53°; C8-C9-C10-N11 -66°; C9-C10-N11-H36 -56°; C8-C9-C12-C13 172°; C9-C12-C13-O14 177°", "relative_energy_kj_per_mol": 16.2}
{"conformer": "5", "shape": "C1-C2-C5-C6 -68°; C8-C9-C10-N11 -66°; C9-C10-N11-H36 170°; C8-C9-C12-C13 175°; C9-C12-C13-O14 -174°", "relative_energy_kj_per_mol": 16.3}

**COC(=O)[C@@H]1C[C@@](CCO)(C(=O)O)[C@@H](C)CN1CCO**

{"conformer": "1", "shape": "C1-O2-C3-O4 -1°; O2-C3-C5-C6 -90°; C6-C7-C8-C9 58°; C7-C8-C9-O10 172°; C8-C9-O10-H31 176°; C3 on C5 equatorial; C8 on C7 equatorial; C11 on C7 axial; C15 on C14 equatorial; C18 on N17 equatorial; hydrogen bond O20-H···O4 2.24 Å", "relative_energy_kj_per_mol": 0.0}
{"conformer": "2", "shape": "C1-O2-C3-O4 -1°; O2-C3-C5-C6 -89°; C6-C7-C8-C9 47°; C7-C8-C9-O10 55°; C8-C9-O10-H31 -180°; C3 on C5 equatorial; C8 on C7 equatorial; C11 on C7 axial; C15 on C14 equatorial; C18 on N17 equatorial; hydrogen bond O20-H···O4 2.22 Å", "relative_energy_kj_per_mol": 0.2}
{"conformer": "3", "shape": "C1-O2-C3-O4 -1°; O2-C3-C5-C6 -87°; C6-C7-C8-C9 -70°; C7-C8-C9-O10 174°; C8-C9-O10-H31 178°; C3 on C5 equatorial; C8 on C7 equatorial; C11 on C7 axial; C15 on C14 equatorial; C18 on N17 equatorial; hydrogen bond O20-H···O4 2.19 Å", "relative_energy_kj_per_mol": 4.9}
{"conformer": "4", "shape": "C1-O2-C3-O4 -2°; O2-C3-C5-C6 79°; C6-C7-C8-C9 -55°; C7-C8-C9-O10 80°; C8-C9-O10-H31 66°; C3 on C5 equatorial; C8 on C7 equatorial; C11 on C7 axial; C15 on C14 equatorial; C18 on N17 equatorial; hydrogen bond O20-H···N17 2.28 Å", "relative_energy_kj_per_mol": 9.8}
{"conformer": "5", "shape": "C1-O2-C3-O4 6°; O2-C3-C5-C6 -85°; C6-C7-C8-C9 52°; C7-C8-C9-O10 65°; C8-C9-O10-H31 -77°; C3 on C5 equatorial; C8 on C7 equatorial; C11 on C7 axial; C15 on C14 equatorial; C18 on N17 equatorial; hydrogen bond O10-H···O12 2.28 Å", "relative_energy_kj_per_mol": 16.2}